Geometry, computed (isolated molecules, Å, at the energy minimum)

29
C13H12N2O2
C 2.6676 0.2402 -0.3722
H 2.2232 -1.7555 -1.0115
C -2.1417 -0.4335 -0.2109
H -6.3557 -1.7430 0.3868
H -6.0113 -0.0797 -0.1597
H -5.6903 -0.5303 1.5075
H -2.2129 1.0212 -1.7849
C -4.3005 -1.3129 0.1090
H 3.7493 3.4574 -0.4113
H -1.6743 -1.9368 1.2610
C -5.6876 -0.8953 0.4823
H 4.5953 2.7933 1.8179
H 4.2001 0.4938 2.6458
C 3.8338 0.7901 1.6729
C 3.1422 -0.1248 0.8867
H 2.5132 1.8298 -1.8008
C -1.3064 -1.3142 0.4570
C -1.5994 0.3200 -1.2335
H 2.9627 -1.1279 1.2503
H 2.0084 -0.5161 -2.2646
N -0.0227 -1.4270 0.1271
C 1.8810 -0.7417 -1.2081
O -3.9362 -2.4162 -0.1763
C 3.5801 2.4549 -0.0440
O -3.4645 -0.2273 0.1386
C 2.8887 1.5385 -0.8287
N -0.3151 0.2163 -1.5715
C 0.4179 -0.6558 -0.8738
C 4.0551 2.0825 1.2088
SMILES: CC(=O)Oc1cnc(Cc2ccccc2)nc1

36
C11H15F5O4S
F -2.0717 4.4884 2.0799
C -1.7752 -1.0130 -2.0280
C -0.4028 2.1201 -0.9393
H 1.2223 -0.7061 1.3545
C -1.0977 3.0995 -0.0404
S -1.0217 -0.0137 0.8616
C -0.5232 -0.1957 -1.9042
O 0.4155 -2.1465 0.1297
H 2.4513 -2.4665 0.3103
O 0.8506 -2.9885 2.7457
H 1.4047 -4.1429 -1.2460
H -1.6990 -1.8798 -1.3739
H -1.8863 -1.3309 -3.0602
C -0.3329 0.6299 -0.6462
C 1.7243 -2.1732 -0.4515
O -0.5230 3.1160 1.2166
H 1.6060 1.3611 -1.4099
F -2.4082 2.8014 0.0580
H -0.5795 2.3666 -1.9775
H 1.0000 -2.8272 -2.3620
C 0.9042 1.4913 -0.6006
C 1.6989 -3.1545 -1.5950
F -1.0357 4.3284 -0.5915
F -0.4545 3.7292 3.2791
C -0.1074 -1.9938 2.4563
H 0.8330 -3.6071 2.0109
O 0.3044 -0.1370 -2.7888
H -2.6427 -0.4394 -1.7035
C -0.7953 4.1440 2.0742
H 1.3030 1.6965 0.3807
H -1.1023 -2.4273 2.3218
F -0.0782 5.2204 1.7855
H -0.1330 -1.3150 3.3063
C 0.2799 -1.2359 1.1980
H 2.6892 -3.2257 -2.0420
H 1.9832 -1.1732 -0.8087
SMILES: CCO[C@H](CO)S[C@]1(C(C)=O)C[C@@H]1C(F)(F)OC(F)(F)F

27
C12H11N3S
C -2.6890 -0.8491 1.8144
C 0.1725 -1.9225 -1.2847
N -2.8676 0.4351 2.1310
H 1.5568 3.7868 -1.7502
H 2.7025 -2.3651 -0.5863
C 1.1791 2.7841 -1.6417
S 2.1915 1.5554 -1.0093
H -3.5652 -1.4812 1.8792
H -1.3975 -2.4380 1.1729
N 2.5375 -1.4298 -0.9367
H 0.2920 1.4812 1.6166
C -0.0518 2.3064 -1.9865
C -1.4692 -1.3876 1.4201
C 1.1671 -1.0162 -0.6598
C -0.5356 0.7856 1.6676
C -0.1831 0.9152 -1.7240
C 0.9770 -1.0638 0.8792
H -0.8309 2.9161 -2.4162
H 1.7821 -0.4594 1.2956
H 1.1223 -2.0963 1.2034
C -0.3571 -0.5556 1.3391
C 0.9532 0.3747 -1.1918
C -1.7940 1.2263 2.0552
H -1.9497 2.2651 2.3160
H -1.0781 0.3400 -1.9096
N -0.5733 -2.6694 -1.7589
H 2.7084 -1.4380 -1.9345
SMILES: N#C[C@](N)(Cc1ccncc1)c1cccs1

28
C11H13NO2Si
C 0.1412 2.7558 -0.4939
C 0.3836 1.5037 0.0833
H -1.3491 4.1891 -1.1162
C 2.1891 -2.5978 -0.7984
C 1.5022 -2.6426 0.5441
H 0.9778 3.3581 -0.8207
H 1.7544 -3.1567 -1.6145
H 2.4895 1.8169 0.5041
H 0.2392 -5.0154 1.1591
C 1.4500 -1.3838 -0.3212
Si -0.0500 -3.6226 0.7652
C 2.2223 -0.2088 0.1114
H -0.5388 -0.1994 1.0177
C -1.1498 3.2305 -0.6641
N -3.5754 2.9376 -0.4007
C -2.2055 2.4419 -0.2325
O -4.4880 2.2311 0.0028
H -2.8564 0.6368 0.7071
C -2.0074 1.2076 0.3660
C -0.7088 0.7458 0.5225
O -3.7224 4.0275 -0.9347
C 1.7701 1.0461 0.2550
H 3.2683 -2.5488 -0.8038
H 3.2754 -0.3869 0.3039
H -0.7682 -3.6171 -0.5268
H 2.1661 -2.5600 1.3969
H -0.9149 -3.0100 1.7955
H 0.5057 -1.1788 -0.8074
SMILES: O=[N+]([O-])c1ccc(/C=C\[C@H]2C[C@@H]2[SiH3])cc1

20
C6H7F3O4
C 0.7131 0.4148 0.1922
F -2.8353 -0.7064 0.8293
H -1.3573 -2.1710 -0.7285
O 1.7013 -0.1513 0.5791
O 0.1216 -1.5688 -2.6190
H 0.0565 -2.1397 0.3271
C -0.8103 -1.5723 -0.0049
C -0.3625 -0.2643 -0.6412
O 0.7679 0.5775 -2.5337
H 1.0984 0.3448 -3.4107
O 0.4255 1.6931 0.4263
C 0.1939 -0.5276 -2.0284
C 1.4194 2.3885 1.1939
C -1.7078 -1.3428 1.1787
F -1.1175 -0.5947 2.1222
H 1.0372 3.3942 1.3180
F -2.0625 -2.4961 1.7481
H 2.3639 2.3955 0.6571
H -1.1994 0.4244 -0.7615
H 1.5538 1.9021 2.1558
SMILES: COC(=O)[C@H](CC(F)(F)F)C(=O)O

29
C11H15ClNP
H -3.4672 0.2913 0.6190
H 1.1858 1.6742 0.0275
H -0.6259 -1.7026 1.1846
H -2.5717 3.3933 0.0782
N 3.3780 -2.5614 0.1781
C -1.9877 2.5814 -0.3544
H 4.7526 -1.8141 -1.1691
C 1.3999 -1.2655 0.5156
C -0.4546 0.1989 0.0830
Cl 3.6682 0.6297 -2.1614
H 0.6942 1.1138 -1.5681
C 1.8341 -0.3108 -0.3987
C 0.8376 0.8009 -0.5335
C 3.7948 -1.6456 -0.6948
H -0.6218 -1.2565 -1.5030
C -2.9149 0.6718 1.4782
C 2.1947 -2.3700 0.7751
H 1.8848 -3.1346 1.4765
P -1.3582 1.5297 1.0141
H -1.1501 3.0269 -0.8909
H -2.1257 -1.0070 -0.6210
C -1.2465 -0.5014 -1.0189
C 0.0661 -0.8653 1.0878
H -2.6929 -0.1524 2.1560
H -1.5690 0.2004 -1.7872
C 3.0563 -0.5068 -1.0119
H 0.2048 -0.4323 2.0833
H -3.5489 1.3775 2.0144
H -2.6167 2.0368 -1.0585
SMILES: CP(C)[C@]1(C)Cc2cncc(Cl)c2C1